# Bond dissociation enthalpy by substituent (computed, gas phase, 298.15 K, from a machine-learned potential, ±0.6 kcal/mol)

{"substituent": "tert-butyl", "molecule": "CC(C)(C)C(CN)NC(=O)c1ccccc1", "product": "CC(C)(C)C(CN)NC(=O)c1[c]cccc1 + [H]", "bond_dissociation_enthalpy_kcal_per_mol": 112.6}
{"substituent": "phenyl", "molecule": "NCC(NC(=O)c1ccccc1)c1ccccc1", "product": "NCC(NC(=O)c1[c]cccc1)c1ccccc1 + [H]", "bond_dissociation_enthalpy_kcal_per_mol": 111.3}
{"substituent": "amino", "molecule": "NCC(N)NC(=O)c1ccccc1", "product": "NCC(N)NC(=O)c1[c]cccc1 + [H]", "bond_dissociation_enthalpy_kcal_per_mol": 111.3}
{"substituent": "acetamido", "molecule": "CC(=O)NC(CN)NC(=O)c1ccccc1", "product": "CC(=O)NC(CN)NC(=O)c1[c]cccc1 + [H]", "bond_dissociation_enthalpy_kcal_per_mol": 109.2}
{"substituent": "methyl", "molecule": "CC(CN)NC(=O)c1ccccc1", "product": "CC(CN)NC(=O)c1[c]cccc1 + [H]", "bond_dissociation_enthalpy_kcal_per_mol": 111.0}
{"substituent": "acetoxy", "molecule": "CC(=O)OC(CN)NC(=O)c1ccccc1", "product": "CC(=O)OC(CN)NC(=O)c1[c]cccc1 + [H]", "bond_dissociation_enthalpy_kcal_per_mol": 111.0}
{"substituent": "ethynyl", "molecule": "C#CC(CN)NC(=O)c1ccccc1", "product": "C#CC(CN)NC(=O)c1[c]cccc1 + [H]", "bond_dissociation_enthalpy_kcal_per_mol": 111.3}
{"substituent": "H", "molecule": "NCCNC(=O)c1ccccc1", "product": "NCCNC(=O)c1[c]cccc1 + [H]", "bond_dissociation_enthalpy_kcal_per_mol": 111.1}

{"substituent": "H", "molecule": "CNc1cccc(Br)c1", "product": "CNc1[c]ccc(Br)c1 + [H]", "bond_dissociation_enthalpy_kcal_per_mol": 113.4}
{"substituent": "acetoxy", "molecule": "CC(=O)OCNc1cccc(Br)c1", "product": "CC(=O)OCNc1[c]ccc(Br)c1 + [H]", "bond_dissociation_enthalpy_kcal_per_mol": 113.2}
{"substituent": "acetyl", "molecule": "CC(=O)CNc1cccc(Br)c1", "product": "CC(=O)CNc1[c]ccc(Br)c1 + [H]", "bond_dissociation_enthalpy_kcal_per_mol": 113.6}
{"substituent": "cyano", "molecule": "N#CCNc1cccc(Br)c1", "product": "N#CCNc1[c]ccc(Br)c1 + [H]", "bond_dissociation_enthalpy_kcal_per_mol": 113.1}
{"substituent": "tert-butyl", "molecule": "CC(C)(C)CNc1cccc(Br)c1", "product": "CC(C)(C)CNc1[c]ccc(Br)c1 + [H]", "bond_dissociation_enthalpy_kcal_per_mol": 112.9}
{"substituent": "hydroxy", "molecule": "OCNc1cccc(Br)c1", "product": "OCNc1[c]ccc(Br)c1 + [H]", "bond_dissociation_enthalpy_kcal_per_mol": 112.5}
{"substituent": "vinyl", "molecule": "C=CCNc1cccc(Br)c1", "product": "C=CCNc1[c]ccc(Br)c1 + [H]", "bond_dissociation_enthalpy_kcal_per_mol": 113.3}
{"substituent": "ethynyl", "molecule": "C#CCNc1cccc(Br)c1", "product": "C#CCNc1[c]ccc(Br)c1 + [H]", "bond_dissociation_enthalpy_kcal_per_mol": 113.2}

{"substituent": "4-chlorophenyl", "molecule": "CP(C)CNC(=O)C(N)c1ccc(Cl)cc1", "product": "CP(C)[CH]NC(=O)C(N)c1ccc(Cl)cc1 + [H]", "bond_dissociation_enthalpy_kcal_per_mol": 91.4}
{"substituent": "4-methylphenyl", "molecule": "Cc1ccc(C(N)C(=O)NCP(C)C)cc1", "product": "Cc1ccc(C(N)C(=O)N[CH]P(C)C)cc1 + [H]", "bond_dissociation_enthalpy_kcal_per_mol": 91.6}
{"substituent": "H", "molecule": "CP(C)CNC(=O)CN", "product": "CP(C)[CH]NC(=O)CN + [H]", "bond_dissociation_enthalpy_kcal_per_mol": 90.1}
{"substituent": "methoxymethyl", "molecule": "COCC(N)C(=O)NCP(C)C", "product": "COCC(N)C(=O)N[CH]P(C)C + [H]", "bond_dissociation_enthalpy_kcal_per_mol": 91.7}
{"substituent": "aminomethyl", "molecule": "CP(C)CNC(=O)C(N)CN", "product": "CP(C)[CH]NC(=O)C(N)CN + [H]", "bond_dissociation_enthalpy_kcal_per_mol": 92.8}
{"substituent": "trifluoromethyl", "molecule": "CP(C)CNC(=O)C(N)C(F)(F)F", "product": "CP(C)[CH]NC(=O)C(N)C(F)(F)F + [H]", "bond_dissociation_enthalpy_kcal_per_mol": 90.9}